## Computed isomers (isolated molecules, 298.15 K)

### C13H11N3O2 (±0.3 kcal/mol)

isomer	enthalpy above the lowest of these (kcal/mol)
O=[N+]([O-])c1ccc([C@@H]2N[C@H]2c2ccncc2)cc1	0.0
O=[N+]([O-])c1ccc([C@@H]2N[C@@H]2c2ccncc2)cc1	0.0

### C9H17ClO2 (±0.2 kcal/mol)

isomer	enthalpy above the lowest of these (kcal/mol)
CCO[C@@]1(C)CC[C@H](CCl)OC1	0.0
CCO[C@@]1(C)CC[C@@H](CCl)OC1	1.9

### C4H9NOS (±0.17 kcal/mol)

isomer	enthalpy above the lowest of these (kcal/mol)
N[C@@H](S)C[C@@H]1CO1	0.0
N[C@@H](S)C[C@H]1CO1	0.4

### C14H12N2O5S (±0.3 kcal/mol)

isomer	enthalpy above the lowest of these (kcal/mol)
O=C(O)c1c(OC(=O)[C@@H]2CC[C@@H](O)S2)ccc2nccnc12	0.0
O=C(O)c1c(OC(=O)[C@@H]2CC[C@H](O)S2)ccc2nccnc12	0.1

### C9H13ClFN5O4S2 (±0.3 kcal/mol)

isomer	enthalpy above the lowest of these (kcal/mol)
CS(=O)(=O)[C@@](O)([C@H]1CC[C@@H](F)N1)[C@@H](Cl)C(=O)Nc1nnns1	0.0
CS(=O)(=O)[C@@](O)([C@H]1CC[C@H](F)N1)[C@@H](Cl)C(=O)Nc1nnns1	0.3
CS(=O)(=O)[C@@](O)([C@@H]1CC[C@H](F)N1)[C@@H](Cl)C(=O)Nc1nnns1	0.6
CS(=O)(=O)[C@@](O)([C@@H]1CC[C@@H](F)N1)[C@@H](Cl)C(=O)Nc1nnns1	2.0

### C10H16N2S (±0.2 kcal/mol)

isomer	enthalpy above the lowest of these (kcal/mol)
C(=N/[C@@]12C[C@@H]1CS2)/[C@@H]1CCCNC1	0.0
C(=N/[C@@]12C[C@@H]1CS2)/[C@H]1CCCNC1	0.1

### C4H7BO5 (±0.2 kcal/mol)

isomer	enthalpy above the lowest of these (kcal/mol)
O=C(O)C[C@@H]1O[C@H]1B(O)O	0.0
O=C(O)C[C@@H]1O[C@@H]1B(O)O	0.6

### C6H10O4S2 (±0.5 kcal/mol)

isomer	enthalpy above the lowest of these (kcal/mol)
CSC(=O)CCC(=O)S(C)(=O)=O	0.0
CC(=O)OCC(=O)SC[S@@](C)=O	0.5
C[S@@](=O)CC(=S)OCCC(=O)O	2.3
COC(=O)COC(=S)C[S@@](C)=O	18.0